A molecule relaxed and distorted, calculated positions (Å). Atoms in the order of the SMILES, hydrogens last

# CO[C@@H](O)CC(=O)CBr

6.28 eV higher:
Positions:
C1 0.35 -2.14 -0.97
O2 -0.10 -1.25 -0.42
C3 1.06 -0.43 0.16
O4 1.81 0.01 -0.94
C5 0.56 0.71 1.02
C6 -0.57 1.48 0.09
O7 -0.06 2.04 -0.85
C8 -1.79 1.42 0.28
Br9 -2.25 2.26 2.08
H10 -0.55 -2.82 -1.25
H11 1.03 -2.95 -0.36
H12 0.78 -2.20 -1.81
H13 1.63 -0.98 0.83
H14 1.43 0.85 -1.21
H15 -0.10 0.43 1.85
H16 1.23 1.37 1.23
H17 -2.41 1.90 -0.49
H18 -2.30 0.56 0.36

Relaxed:
Positions:
C1 0.38 -2.34 -0.98
O2 -0.01 -1.16 -0.29
C3 1.08 -0.42 0.18
O4 1.91 0.03 -0.84
C5 0.46 0.73 0.98
C6 -0.48 1.48 0.07
O7 -0.08 2.06 -0.92
C8 -1.96 1.42 0.37
Br9 -2.29 2.31 2.06
H10 -0.53 -2.86 -1.27
H11 0.98 -2.98 -0.33
H12 0.96 -2.09 -1.87
H13 1.70 -1.05 0.82
H14 1.48 0.79 -1.25
H15 -0.06 0.33 1.85
H16 1.25 1.40 1.31
H17 -2.52 1.95 -0.40
H18 -2.28 0.39 0.48